**Conformers of COC(=O)c1nnsc1[Si](C)(C)C/C=N\[C@@]12CCCC[C@@H]1CCC2, computed (isolated molecules, atoms numbered as in the SMILES, hydrogens last, machine-learned potential, ±0.1 kcal/mol)**

conformer,shape,energy above the lowest (kcal/mol)
1,C1-O2-C3-O4 0°; O2-C3-C5-N6 -1°; S8-C9-Si10-C11 122°; C9-Si10-C13-C14 70°; Si10-C13-C14-N15 -122°; N15 on C16 axial; C24 on C16 equatorial; C22 on C21 axial,0.00
2,C1-O2-C3-O4 0°; O2-C3-C5-N6 -1°; S8-C9-Si10-C11 120°; C9-Si10-C13-C14 -175°; Si10-C13-C14-N15 -119°; N15 on C16 equatorial; C24 on C16 axial; C22 on C21 equatorial,2.16
3,C1-O2-C3-O4 0°; O2-C3-C5-N6 -1°; S8-C9-Si10-C11 117°; C9-Si10-C13-C14 177°; Si10-C13-C14-N15 120°; N15 on C16 equatorial; C24 on C16 axial; C22 on C21 equatorial,2.47
4,C1-O2-C3-O4 0°; O2-C3-C5-N6 -1°; S8-C9-Si10-C11 3°; C9-Si10-C13-C14 -110°; Si10-C13-C14-N15 -110°; N15 on C16 equatorial; C24 on C16 axial; C22 on C21 equatorial,2.82
5,C1-O2-C3-O4 0°; O2-C3-C5-N6 3°; S8-C9-Si10-C11 118°; C9-Si10-C13-C14 173°; Si10-C13-C14-N15 -121°; N15 on C16 axial; C24 on C16 equatorial; C22 on C21 axial,3.18